## Computed isomers (isolated molecules, 298.15 K)

### C7H6ClF (±1.7 kJ/mol)

isomer          relative enthalpy (kJ/mol)
Fc1ccc(CCl)cc1  10
Cc1cccc(F)c1Cl  7
Cc1ccc(Cl)cc1F  0

### C9H16O3S (±1 kJ/mol)

isomer                                  relative enthalpy (kJ/mol)
CS(=O)(=O)[C@@H]1CC[C@@H]2OCCC[C@@H]21  23
CS(=O)(=O)[C@@H]1CC[C@H]2OCCC[C@H]12    19
CS(=O)(=O)[C@@H]1CC[C@@H]2OCCC[C@H]21   13
CS(=O)(=O)[C@@H]1CC[C@H]2OCCC[C@@H]12   0

### C5H9NS2 (±0.8 kJ/mol)

isomer                  relative enthalpy (kJ/mol)
C1C[C@@H]2NCS[C@H]2S1   37
C1C[C@@H]2NCS[C@@H]2S1  0